Reaction thermochemistry, calculated (gas phase, 298.15 K, ±3 kJ/mol)

reaction	type	reaction enthalpy (kJ/mol)	Gibbs energy of reaction (kJ/mol)
CN(C)CN=CCC(C)(C)C + ClCl = CN(C)C(Cl)N=CCC(C)(C)C + Cl	chlorination of a saturated carbon	-149.2	-146.5